Geometry and vibrations, computed (isolated molecules, Å, at the energy minimum)

C#C[P@H]CC, C4H7P:

Frequencies (harmonic, cm-1): 95, 133, 243, 280, 297, 414, 628, 630, 658, 692, 702, 836, 907, 993, 1053, 1089, 1281, 1295, 1416, 1463, 1504, 1510, 2092, 2396, 3038, 3042, 3086, 3111, 3125, 3454
Zero-point energy: 248 kJ/mol
Entropy at 298.15 K (vibrations below 60 cm^-1 counted as 60): 336.7 J/(mol K)
Rotational constants (GHz): 5.807, 2.899, 2.105

12
C4H7P
C -0.660 -1.138 -2.375
C -0.069 -0.274 -1.765
P 0.936 0.939 -0.958
C 0.920 0.278 0.766
C -0.449 0.003 1.368
H -1.191 -1.888 -2.907
H -0.092 1.896 -0.795
H 1.471 1.008 1.362
H 1.530 -0.627 0.745
H -1.032 0.921 1.436
H -0.358 -0.416 2.370
H -1.006 -0.702 0.753

CS(=O)(=O)CCCCCS(C)(=O)=O, C7H16O4S2:

Frequencies (harmonic, cm-1): 58, 69, 75, 96, 98, 155, 169, 226, 229, 241, 246, 267, 301, 304, 322, 337, 363, 370, 473, 503, 508, 522, 546, 711, 743, 750, 779, 786, 788, 881, 895, 962, 972, 982, 993, 995, 1007, 1063, 1084, 1112, 1160, 1166, 1185, 1187, 1249, 1287, 1302, 1312, 1330, 1351, 1355, 1358, 1369, 1384, 1402, 1408, 1461, 1463, 1469, 1474, 1476, 1482, 1498, 1516, 1517, 3039, 3055, 3056, 3060, 3066, 3076, 3076, 3083, 3108, 3112, 3139, 3140, 3165, 3166, 3170, 3171
Zero-point energy: 633 kJ/mol
Entropy at 298.15 K (vibrations below 60 cm^-1 counted as 60): 503.7 J/(mol K)
Rotational constants (GHz): 0.951, 0.449, 0.357

29
C7H16O4S2
C 1.788 -2.544 0.522
S 0.301 -2.277 -0.384
O -0.716 -1.878 0.559
O 0.054 -3.408 -1.232
C 0.691 -0.863 -1.387
C -0.574 -0.312 -2.052
C -0.589 1.215 -2.165
C -0.223 1.956 -0.875
C -0.968 1.438 0.359
S 0.083 1.488 1.790
C -0.836 0.576 2.985
O 1.272 0.729 1.486
O 0.222 2.845 2.232
H 1.599 -3.406 1.157
H 2.594 -2.759 -0.174
H 1.992 -1.656 1.117
H 1.443 -1.179 -2.108
H 1.139 -0.154 -0.691
H -1.444 -0.638 -1.482
H -0.686 -0.752 -3.042
H 0.105 1.538 -2.943
H -1.585 1.516 -2.495
H -0.418 3.020 -0.998
H 0.850 1.867 -0.703
H -1.248 0.389 0.268
H -1.855 2.025 0.593
H -0.232 0.576 3.889
H -0.979 -0.434 2.608
H -1.781 1.081 3.165

FC(F)(F)O/C=C/Cc1ccccc1, C10H9F3O:

Frequencies (harmonic, cm-1): 3, 30, 43, 58, 127, 136, 230, 248, 328, 337, 401, 411, 444, 486, 504, 598, 625, 629, 675, 697, 713, 771, 788, 821, 861, 908, 932, 935, 964, 988, 1006, 1013, 1024, 1051, 1100, 1159, 1172, 1199, 1205, 1208, 1233, 1254, 1314, 1323, 1334, 1352, 1363, 1384, 1488, 1489, 1535, 1634, 1655, 1741, 3030, 3066, 3172, 3172, 3176, 3188, 3197, 3209, 3223
Zero-point energy: 451 kJ/mol
Entropy at 298.15 K (vibrations below 60 cm^-1 counted as 60): 469.9 J/(mol K)
Rotational constants (GHz): 1.244, 0.342, 0.313

23
C10H9F3O
F 4.739 1.267 -0.720
C 3.487 0.861 -0.799
F 3.476 -0.405 -1.223
F 2.862 1.585 -1.731
O 2.929 0.999 0.415
C 1.594 0.617 0.509
C 0.978 0.726 1.677
C -0.458 0.350 1.910
C -1.163 -0.178 0.691
C -1.816 0.690 -0.183
C -2.440 0.208 -1.329
C -2.414 -1.152 -1.616
C -1.763 -2.026 -0.752
C -1.141 -1.540 0.393
H 1.140 0.249 -0.398
H 1.539 1.111 2.520
H -0.498 -0.396 2.708
H -0.990 1.227 2.289
H -1.836 1.750 0.038
H -2.946 0.893 -1.994
H -2.901 -1.529 -2.504
H -1.743 -3.085 -0.966
H -0.635 -2.222 1.063